# Conformers (calculated, isolated molecules, atoms numbered as in the SMILES, hydrogens last, machine-learned potential, ±0.004 eV)

## CC(=O)N[C@@H](CCN)CN(C)C

| conformer | shape | relative energy (eV) |
| --- | --- | --- |
| 1 | C1-C2-N4-C5 174°; C2-N4-C5-C6 132°; N4-C5-C6-C7 71°; C5-C6-C7-N8 -59°; C6-C7-N8-H22 -67°; hydrogen bond N4-H···N8 2.24 Å | 0.000 |
| 2 | C1-C2-N4-C5 170°; C2-N4-C5-C6 76°; N4-C5-C6-C7 -174°; C5-C6-C7-N8 172°; C6-C7-N8-H22 60° | 0.029 |
| 3 | C1-C2-N4-C5 -174°; C2-N4-C5-C6 160°; N4-C5-C6-C7 -48°; C5-C6-C7-N8 80°; C6-C7-N8-H22 -175°; hydrogen bond N4-H···N8 2.05 Å | 0.043 |
| 4 | C1-C2-N4-C5 178°; C2-N4-C5-C6 102°; N4-C5-C6-C7 -85°; C5-C6-C7-N8 68°; C6-C7-N8-H22 -77°; hydrogen bond N8-H···O3 2.07 Å | 0.058 |
| 5 | C1-C2-N4-C5 178°; C2-N4-C5-C6 154°; N4-C5-C6-C7 -71°; C5-C6-C7-N8 179°; C6-C7-N8-H22 57° | 0.094 |

## CC(=O)N[C@@H](CCS)C[N+](=O)[O-]

| conformer | shape | relative energy (eV) |
| --- | --- | --- |
| 1 | C1-C2-N4-C5 169°; C2-N4-C5-C6 163°; N4-C5-C6-C7 -67°; C5-C6-C7-S8 -66°; C6-C7-S8-H22 -68° | 0.000 |
| 2 | C1-C2-N4-C5 171°; C2-N4-C5-C6 163°; N4-C5-C6-C7 -175°; C5-C6-C7-S8 176°; C6-C7-S8-H22 -64° | 0.025 |
| 3 | C1-C2-N4-C5 -178°; C2-N4-C5-C6 100°; N4-C5-C6-C7 -62°; C5-C6-C7-S8 -180°; C6-C7-S8-H22 -179°; hydrogen bond N4-H···O11 2.21 Å | 0.027 |
| 4 | C1-C2-N4-C5 174°; C2-N4-C5-C6 167°; N4-C5-C6-C7 -70°; C5-C6-C7-S8 78°; C6-C7-S8-H22 -76° | 0.057 |
| 5 | C1-C2-N4-C5 173°; C2-N4-C5-C6 162°; N4-C5-C6-C7 62°; C5-C6-C7-S8 -68°; C6-C7-S8-H22 -62° | 0.073 |